Bond dissociation enthalpies of CC(=O)C(N)C(=O)NCS (calculated, gas phase, 298.15 K, some bonds left out, from a machine-learned potential, ±2 kJ/mol)

bond: radicals formed | bond dissociation enthalpy (kJ/mol)
- N-H: CC(=O)C(N)C(=O)[N]CS + hydrogen atom, [H] | 468.8
- N-H: CC(=O)C([NH])C(=O)NCS + hydrogen atom, [H] | 429.9
- C-N: CC(=O)C(N)[C]=O + [NH]CS | 426.9
- C-H: [CH2]C(=O)C(N)C(=O)NCS + hydrogen atom, [H] | 400.5
- C-N: CC(=O)C(N)C([NH])=O + [CH2]S | 391.5
- C-H: CC(=O)C(N)C(=O)N[CH]S + hydrogen atom, [H] | 383.2
- C-C: methyl radical, [CH3] + NC([C]=O)C(=O)NCS | 371.6
- S-H: CC(=O)C(N)C(=O)NC[S] + hydrogen atom, [H] | 370.0
- C-N: CC(=O)[CH]C(=O)NCS + amino radical, [NH2] | 333.7
- C-H: CC(=O)[C](N)C(=O)NCS + hydrogen atom, [H] | 304.0
- C-C: acetyl radical, C[C]=O + N[CH]C(=O)NCS | 301.3
- C-S: [CH2]NC(=O)C(N)C(C)=O + sulfanyl radical, [SH] | 285.5